## Computed enthalpies of isomers (gas phase, 298.15 K)

### C16H23N (±0.3 kcal/mol)

isomer: ΔH relative to the lowest isomer listed (kcal/mol)
C=C[C@H](C[C@H](C=C)C(C)(C)C)c1ccncc1: 0.0
C=C[C@@H](C[C@H](C=C)C(C)(C)C)c1ccncc1: 0.7

### C6H13FO3 (±0.2 kcal/mol)

OCC[C@@H](O)[C@@H](O)CCF: 1.8
OCC[C@@H](O)[C@H](O)CCF: 0.0

### C15H26N2O2SSi (±0.9 kcal/mol)

C[Si](C)(C)[C@@H](CC[C@H]1CCCC[C@H]1C(=O)O)c1cnsn1: 0.0
C[Si](C)(C)[C@@H]1CCCCN1COc1nsc2c1CCOC2: 43.6